# Proton affinities (computed, isolated molecules, 298.15 K, machine-learned potential, ±0.02 eV)

## CP(C)C1CCNS1

ion formed: atom | proton affinity (eV)
- C[PH+](C)C1CCNS1: P | 9.913
- CP(C)C1CC[NH2+]S1: N | 9.454
- CP(C)C1CCN[SH+]1: S | 8.977

## CP(C)C1CCOC1

- C[PH+](C)C1CCOC1: P | 9.975
- CP(C)C1CC[OH+]C1: O | 8.762